# Computed effects of one substituent (isolated molecules, 298.15 K, ±0.6 kcal/mol)

## Bond dissociation enthalpy

substituent: molecule | product | bond dissociation enthalpy (kcal/mol)
chloro: COC(=O)c1ccc(Cl)[nH]1 | COC(=O)c1[c]cc(Cl)[nH]1 + [H] | 120.3
isopropyl: COC(=O)c1ccc(C(C)C)[nH]1 | COC(=O)c1[c]cc(C(C)C)[nH]1 + [H] | 119.9
amino: COC(=O)c1ccc(N)[nH]1 | COC(=O)c1[c]cc(N)[nH]1 + [H] | 119.9
acetoxy: COC(=O)c1ccc(OC(C)=O)[nH]1 | COC(=O)c1[c]cc(OC(C)=O)[nH]1 + [H] | 120.3
carbamoyl: COC(=O)c1ccc(C(N)=O)[nH]1 | COC(=O)c1[c]cc(C(N)=O)[nH]1 + [H] | 120.2
carboxy: COC(=O)c1ccc(C(=O)O)[nH]1 | COC(=O)c1[c]cc(C(=O)O)[nH]1 + [H] | 120.4
mercapto: COC(=O)c1ccc(S)[nH]1 | COC(=O)c1[c]cc(S)[nH]1 + [H] | 120.0
cyano: COC(=O)c1ccc(C#N)[nH]1 | COC(=O)c1[c]cc(C#N)[nH]1 + [H] | 120.9
vinyl: C=Cc1ccc(C(=O)OC)[nH]1 | C=Cc1c[c]c(C(=O)OC)[nH]1 + [H] | 120.3
acetamido: COC(=O)c1ccc(NC(C)=O)[nH]1 | COC(=O)c1[c]cc(NC(C)=O)[nH]1 + [H] | 120.3
hydroxymethyl: COC(=O)c1ccc(CO)[nH]1 | COC(=O)c1[c]cc(CO)[nH]1 + [H] | 120.1
methoxy: COC(=O)c1ccc(OC)[nH]1 | COC(=O)c1[c]cc(OC)[nH]1 + [H] | 119.9
bromo: COC(=O)c1ccc(Br)[nH]1 | COC(=O)c1[c]cc(Br)[nH]1 + [H] | 120.2
hydroxy: COC(=O)c1ccc(O)[nH]1 | COC(=O)c1[c]cc(O)[nH]1 + [H] | 120.0
trifluoromethyl: COC(=O)c1ccc(C(F)(F)F)[nH]1 | COC(=O)c1[c]cc(C(F)(F)F)[nH]1 + [H] | 120.6
cyclopropyl: COC(=O)c1ccc(C2CC2)[nH]1 | COC(=O)c1[c]cc(C2CC2)[nH]1 + [H] | 119.9
benzyl: COC(=O)c1ccc(Cc2ccccc2)[nH]1 | COC(=O)c1[c]cc(Cc2ccccc2)[nH]1 + [H] | 119.9
H: COC(=O)c1ccc[nH]1 | COC(=O)c1[c]cc[nH]1 + [H] | 120.1
ethyl: CCc1ccc(C(=O)OC)[nH]1 | CCc1c[c]c(C(=O)OC)[nH]1 + [H] | 119.9
ethynyl: C#Cc1ccc(C(=O)OC)[nH]1 | C#Cc1c[c]c(C(=O)OC)[nH]1 + [H] | 120.4
acetyl: COC(=O)c1ccc(C(C)=O)[nH]1 | COC(=O)c1[c]cc(C(C)=O)[nH]1 + [H] | 120.2
methylsulfonyl: COC(=O)c1ccc(S(C)(=O)=O)[nH]1 | COC(=O)c1[c]cc(S(C)(=O)=O)[nH]1 + [H] | 120.5
nitro: COC(=O)c1ccc([N+](=O)[O-])[nH]1 | COC(=O)c1[c]cc([N+](=O)[O-])[nH]1 + [H] | 120.8
dimethylamino: COC(=O)c1ccc(N(C)C)[nH]1 | COC(=O)c1[c]cc(N(C)C)[nH]1 + [H] | 119.8
aminomethyl: COC(=O)c1ccc(CN)[nH]1 | COC(=O)c1[c]cc(CN)[nH]1 + [H] | 119.9
methyl: COC(=O)c1ccc(C)[nH]1 | COC(=O)c1[c]cc(C)[nH]1 + [H] | 120.0
phenyl: COC(=O)c1ccc(-c2ccccc2)[nH]1 | COC(=O)c1[c]cc(-c2ccccc2)[nH]1 + [H] | 120.2
methoxycarbonyl: COC(=O)c1ccc(C(=O)OC)[nH]1 | COC(=O)c1[c]cc(C(=O)OC)[nH]1 + [H] | 120.3
tert-butyl: COC(=O)c1ccc(C(C)(C)C)[nH]1 | COC(=O)c1[c]cc(C(C)(C)C)[nH]1 + [H] | 119.9
formyl: COC(=O)c1ccc(C=O)[nH]1 | COC(=O)c1[c]cc(C=O)[nH]1 + [H] | 120.4
fluoro: COC(=O)c1ccc(F)[nH]1 | COC(=O)c1[c]cc(F)[nH]1 + [H] | 120.3
methylthio: COC(=O)c1ccc(SC)[nH]1 | COC(=O)c1[c]cc(SC)[nH]1 + [H] | 119.8

acetoxy: CC(=O)CN(C)C(=O)COC(C)=O | [CH2]N(CC(C)=O)C(=O)COC(C)=O + [H] | 93.7
dimethylamino: CC(=O)CN(C)C(=O)CN(C)C | [CH2]N(CC(C)=O)C(=O)CN(C)C + [H] | 94.2
methoxy: COCC(=O)N(C)CC(C)=O | [CH2]N(CC(C)=O)C(=O)COC + [H] | 94.3
aminomethyl: CC(=O)CN(C)C(=O)CCN | [CH2]N(CC(C)=O)C(=O)CCN + [H] | 94.2
vinyl: C=CCC(=O)N(C)CC(C)=O | [CH2]N(CC(C)=O)C(=O)CC=C + [H] | 93.7
fluoro: CC(=O)CN(C)C(=O)CF | [CH2]N(CC(C)=O)C(=O)CF + [H] | 94.5
methylsulfonyl: CC(=O)CN(C)C(=O)CS(C)(=O)=O | [CH2]N(CC(C)=O)C(=O)CS(C)(=O)=O + [H] | 94.6
methylthio: CSCC(=O)N(C)CC(C)=O | [CH2]N(CC(C)=O)C(=O)CSC + [H] | 94.5
hydroxymethyl: CC(=O)CN(C)C(=O)CCO | [CH2]N(CC(C)=O)C(=O)CCO + [H] | 94.3
phenyl: CC(=O)CN(C)C(=O)Cc1ccccc1 | [CH2]N(CC(C)=O)C(=O)Cc1ccccc1 + [H] | 93.1
amino: CC(=O)CN(C)C(=O)CN | [CH2]N(CC(C)=O)C(=O)CN + [H] | 94.3
ethynyl: C#CCC(=O)N(C)CC(C)=O | C#CCC(=O)N([CH2])CC(C)=O + [H] | 93.4
nitro: CC(=O)CN(C)C(=O)C[N+](=O)[O-] | [CH2]N(CC(C)=O)C(=O)C[N+](=O)[O-] + [H] | 93.5
cyclopropyl: CC(=O)CN(C)C(=O)CC1CC1 | [CH2]N(CC(C)=O)C(=O)CC1CC1 + [H] | 93.0
benzyl: CC(=O)CN(C)C(=O)CCc1ccccc1 | [CH2]N(CC(C)=O)C(=O)CCc1ccccc1 + [H] | 92.6
ethyl: CCCC(=O)N(C)CC(C)=O | [CH2]N(CC(C)=O)C(=O)CCC + [H] | 93.0
isopropyl: CC(=O)CN(C)C(=O)CC(C)C | [CH2]N(CC(C)=O)C(=O)CC(C)C + [H] | 92.9
carbamoyl: CC(=O)CN(C)C(=O)CC(N)=O | [CH2]N(CC(C)=O)C(=O)CC(N)=O + [H] | 93.7
trifluoromethyl: CC(=O)CN(C)C(=O)CC(F)(F)F | [CH2]N(CC(C)=O)C(=O)CC(F)(F)F + [H] | 94.0
bromo: CC(=O)CN(C)C(=O)CBr | [CH2]N(CC(C)=O)C(=O)CBr + [H] | 93.8
mercapto: CC(=O)CN(C)C(=O)CS | [CH2]N(CC(C)=O)C(=O)CS + [H] | 93.9
dimethylphosphino: CC(=O)CN(C)C(=O)CP(C)C | [CH2]N(CC(C)=O)C(=O)CP(C)C + [H] | 93.2
chloro: CC(=O)CN(C)C(=O)CCl | [CH2]N(CC(C)=O)C(=O)CCl + [H] | 93.7
acetyl: CC(=O)CC(=O)N(C)CC(C)=O | [CH2]N(CC(C)=O)C(=O)CC(C)=O + [H] | 93.8
tert-butyl: CC(=O)CN(C)C(=O)CC(C)(C)C | [CH2]N(CC(C)=O)C(=O)CC(C)(C)C + [H] | 93.3
cyano: CC(=O)CN(C)C(=O)CC#N | [CH2]N(CC(C)=O)C(=O)CC#N + [H] | 94.4
carboxy: CC(=O)CN(C)C(=O)CC(=O)O | [CH2]N(CC(C)=O)C(=O)CC(=O)O + [H] | 94.4
hydroxy: CC(=O)CN(C)C(=O)CO | [CH2]N(CC(C)=O)C(=O)CO + [H] | 94.2
H: CC(=O)CN(C)C(C)=O | [CH2]N(CC(C)=O)C(C)=O + [H] | 93.0
formyl: CC(=O)CN(C)C(=O)CC=O | [CH2]N(CC(C)=O)C(=O)CC=O + [H] | 93.9
methoxycarbonyl: COC(=O)CC(=O)N(C)CC(C)=O | [CH2]N(CC(C)=O)C(=O)CC(=O)OC + [H] | 93.4
methyl: CCC(=O)N(C)CC(C)=O | [CH2]N(CC(C)=O)C(=O)CC + [H] | 93.0
4-pyridyl: CC(=O)CN(C)C(=O)Cc1ccncc1 | [CH2]N(CC(C)=O)C(=O)Cc1ccncc1 + [H] | 93.8
acetamido: CC(=O)CN(C)C(=O)CNC(C)=O | [CH2]N(CC(C)=O)C(=O)CNC(C)=O + [H] | 94.2

## Hydrogenation of the C=O bond with [H][H]

substituent: molecule | product | reaction enthalpy (kcal/mol)
chloromethyl: CS(=O)(=O)CC(=O)CCl | CS(=O)(=O)CC(O)CCl | -20.2
propargyl: C#CCC(=O)CS(C)(=O)=O | C#CCC(O)CS(C)(=O)=O | -19.2
ethyl: CCC(=O)CS(C)(=O)=O | CCC(O)CS(C)(=O)=O | -16.1
carboxy: CS(=O)(=O)CC(=O)C(=O)O | CS(=O)(=O)CC(O)C(=O)O | -23.6
4-methylphenyl: Cc1ccc(C(=O)CS(C)(=O)=O)cc1 | Cc1ccc(C(O)CS(C)(=O)=O)cc1 | -14.8
H: CS(=O)(=O)CC=O | CS(=O)(=O)CCO | -21.2
phenyl: CS(=O)(=O)CC(=O)c1ccccc1 | CS(=O)(=O)CC(O)c1ccccc1 | -15.6